Calculated positions (Å) and forces (eV/Å, ±0.009), distorted molecules. Atoms in the order of the SMILES, hydrogens last

COC(=O)CC(=O)O[C@H](C)Cc1cccs1

Energy above the relaxed shape: 0.52 eV

atom x y z Fx Fy Fz
C1 -0.25 2.03 -4.88 -0.72 1.31 0.27
O2 -1.18 1.14 -4.28 0.23 -1.17 1.10
C3 -0.67 0.48 -3.13 -2.24 1.98 -3.76
O4 0.38 0.76 -2.71 2.49 0.04 1.53
C5 -1.69 -0.46 -2.66 0.37 -1.62 1.23
C6 -1.19 -1.02 -1.32 0.40 -2.63 -1.23
O7 -0.67 -2.14 -1.23 -0.64 1.66 -0.07
O8 -1.39 -0.19 -0.35 0.00 1.13 1.33
C9 -0.80 -0.50 0.96 -1.44 -1.55 -0.46
C10 -1.59 0.27 1.97 -0.07 0.85 -1.06
C11 0.65 -0.20 0.91 1.32 1.04 -0.41
C12 1.37 -0.54 2.18 -0.08 -0.83 0.04
C13 1.91 0.27 3.13 -0.14 0.84 -0.77
C14 2.47 -0.38 4.23 -0.05 -2.33 0.46
C15 2.33 -1.77 4.15 -0.49 2.02 -1.49
S16 1.56 -2.18 2.66 0.00 -0.23 0.39
H17 0.65 1.54 -5.16 0.67 -0.39 -0.07
H18 -0.03 2.86 -4.18 0.00 -0.52 -0.53
H19 -0.74 2.43 -5.78 0.13 -0.20 0.45
H20 -2.62 0.04 -2.55 -0.71 0.52 0.17
H21 -1.83 -1.28 -3.35 0.19 0.06 -0.04
H22 -0.98 -1.59 1.11 0.33 0.76 -0.12
H23 -1.20 0.04 2.93 0.31 -0.03 1.11
H24 -2.64 0.04 1.94 -0.32 -0.34 -0.03
H25 -1.51 1.34 1.77 0.18 -0.13 0.22
H26 1.10 -0.70 0.04 -0.15 0.03 0.39
H27 0.79 0.89 0.73 -0.16 -0.59 0.12
H28 1.92 1.33 2.99 -0.01 0.58 0.07
H29 2.97 0.06 5.05 0.20 0.51 0.42
H30 2.62 -2.51 4.82 0.40 -0.79 0.73

C#CCC(=O)/C=C\C(N)=O

Energy above the relaxed shape: 0.25 eV

atom x y z Fx Fy Fz
C1 -3.45 0.75 0.66 0.37 -0.02 -0.14
C2 -2.73 0.12 -0.08 -0.86 0.52 0.66
C3 -1.89 -0.63 -0.98 0.32 -1.38 -0.25
C4 -0.42 -0.35 -0.76 2.25 1.84 -2.26
O5 0.29 -0.01 -1.75 -1.87 -1.15 2.43
C6 0.07 -0.42 0.64 -0.11 -0.42 -0.88
C7 1.30 -0.19 1.16 -1.33 -0.27 -0.61
C8 2.57 0.35 0.63 -0.35 -0.09 1.30
N9 2.73 0.57 -0.65 0.48 0.30 -1.86
O10 3.41 0.61 1.46 0.99 0.22 0.81
H11 -4.01 1.36 1.32 0.00 -0.15 -0.11
H12 -2.17 -0.47 -2.03 0.25 0.06 0.20
H13 -2.00 -1.72 -0.78 -0.17 0.58 -0.11
H14 -0.69 -0.80 1.31 0.08 0.09 0.22
H15 1.33 -0.38 2.21 0.48 0.04 0.58
H16 3.59 0.97 -0.99 0.12 0.00 0.29
H17 2.01 0.38 -1.32 -0.63 -0.17 -0.26

O=S(=O)(O)Oc1ncccc1Cl

Energy above the relaxed shape: 0.32 eV

atom x y z Fx Fy Fz
O1 -0.84 -2.57 -0.98 -1.06 -1.05 1.41
S2 -0.02 -1.94 -1.91 1.19 3.30 -1.17
O3 0.79 -2.60 -2.83 0.47 -0.58 -0.23
O4 -0.80 -0.82 -2.68 -0.24 -0.07 1.18
O5 1.04 -0.93 -1.04 -1.29 -1.04 -0.45
C6 0.45 -0.12 -0.11 2.03 -0.23 -0.05
N7 -0.69 0.44 -0.34 -0.44 -0.94 -1.24
C8 -1.19 1.27 0.54 -0.99 1.46 0.99
C9 -0.50 1.62 1.68 -0.23 -0.29 -0.06
C10 0.73 1.01 1.90 0.02 1.93 2.51
C11 1.26 0.18 1.02 0.45 -2.25 -2.16
Cl12 2.78 -0.61 1.24 -0.37 0.28 0.00
H13 -1.15 -0.21 -1.94 0.45 -0.58 -0.75
H14 -2.18 1.70 0.33 0.51 -0.26 0.02
H15 -0.91 2.31 2.39 -0.16 0.20 0.19
H16 1.32 1.22 2.80 -0.33 0.11 -0.19

O=C(CCO)O/N=C\c1ccccc1

Energy above the relaxed shape: 0.33 eV

atom x y z Fx Fy Fz
O1 -2.93 -1.61 -0.20 0.19 0.03 0.10
C2 -1.81 -1.36 -0.56 -1.03 0.04 0.10
C3 -1.14 -2.00 -1.74 -0.71 0.35 -0.46
C4 -2.12 -2.90 -2.49 2.18 -2.15 0.56
O5 -2.58 -4.00 -1.69 0.30 0.39 -0.31
O6 -0.99 -0.46 0.02 1.10 0.00 -0.42
N7 -1.50 0.16 1.16 -1.43 -0.77 -0.22
C8 -0.70 1.00 1.67 1.86 0.76 -0.27
C9 0.68 1.46 1.35 -1.01 -0.38 0.24
C10 1.45 0.99 0.29 0.09 -0.19 -0.63
C11 2.71 1.51 0.08 0.24 1.56 2.08
C12 3.22 2.51 0.98 -0.21 -1.55 -2.24
C13 2.43 3.00 1.98 0.08 -0.41 0.39
C14 1.19 2.45 2.20 -0.75 -0.15 -0.24
H15 -0.72 -1.23 -2.39 -0.10 -0.08 0.07
H16 -0.34 -2.58 -1.37 0.92 -0.64 0.31
H17 -1.60 -3.38 -3.35 -0.30 0.43 0.61
H18 -2.91 -2.36 -2.86 -1.96 1.36 -0.80
H19 -3.08 -3.63 -0.95 -0.01 0.17 -0.08
H20 -1.14 1.47 2.50 -0.39 0.39 0.87
H21 1.07 0.24 -0.41 0.02 0.25 0.40
H22 3.34 1.18 -0.70 0.50 -0.44 -0.84
H23 4.21 2.87 0.80 0.32 0.28 0.09
H24 2.83 3.73 2.64 0.21 0.77 0.61
H25 0.58 2.81 3.02 -0.08 -0.02 0.06

N[C@H](O)/C=C\c1ccc([N+](=O)[O-])cc1

Energy above the relaxed shape: 0.39 eV

atom x y z Fx Fy Fz
N1 -1.61 -2.41 -1.43 0.03 0.01 -0.03
C2 -0.45 -2.49 -0.59 -0.01 -0.01 0.00
O3 0.09 -3.82 -0.65 -0.02 0.02 -0.01
C4 -0.80 -2.17 0.84 0.00 -0.04 0.01
C5 -0.63 -1.00 1.47 0.01 0.01 -0.01
C6 -0.13 0.25 0.88 0.01 0.04 -0.02
C7 0.67 1.10 1.66 -0.01 -0.02 0.02
C8 1.16 2.28 1.14 -0.03 -0.06 0.01
C9 0.84 2.62 -0.16 0.00 -0.30 0.47
N10 1.35 3.88 -0.71 1.82 -1.90 7.11
O11 2.06 4.57 0.01 0.47 0.24 0.83
O12 1.07 4.14 -1.77 -2.27 2.00 -8.42
C13 0.03 1.82 -0.96 0.06 0.04 0.07
C14 -0.45 0.63 -0.43 -0.01 -0.02 0.02
H15 -2.35 -2.99 -1.06 -0.01 -0.02 0.01
H16 -1.37 -2.76 -2.35 -0.01 0.01 0.01
H17 0.30 -1.79 -0.96 0.00 0.00 0.00
H18 0.93 -3.83 -0.18 0.01 0.00 0.02
H19 -1.19 -3.01 1.40 0.00 0.01 -0.01
H20 -0.86 -0.96 2.53 0.00 0.00 0.01
H21 0.90 0.81 2.67 0.00 0.00 0.01
H22 1.78 2.94 1.73 -0.01 0.01 -0.02
H23 -0.21 2.14 -1.96 -0.03 0.00 -0.05
H24 -1.11 0.01 -1.02 -0.01 -0.01 -0.01

O[C@H]1CCC=C[C@@H]1c1ccncc1

Energy above the relaxed shape: 0.55 eV

atom x y z Fx Fy Fz
O1 1.41 1.16 1.48 -0.03 0.01 -0.01
C2 0.61 1.20 0.31 0.02 -0.02 0.02
C3 1.20 2.22 -0.63 0.02 0.00 0.00
C4 0.30 2.42 -1.84 0.02 0.02 0.02
C5 -0.18 1.11 -2.39 -0.03 -0.03 -0.03
C6 -0.07 -0.05 -1.74 0.00 0.00 0.01
C7 0.55 -0.18 -0.37 0.01 0.01 -0.02
C8 -0.18 -1.16 0.50 0.31 0.04 -0.05
C9 -1.57 -1.20 0.54 -0.04 -0.06 0.07
C10 -2.20 -2.09 1.41 0.01 0.03 -0.03
N11 -1.54 -2.92 2.23 0.03 0.04 -0.05
C12 -0.21 -2.88 2.18 0.22 -0.10 0.10
C13 0.51 -2.03 1.35 3.69 -0.07 0.00
H14 1.02 0.53 2.10 0.02 0.00 -0.02
H15 -0.42 1.49 0.57 -0.01 0.01 0.00
H16 2.19 1.87 -0.94 -0.01 0.01 0.00
H17 1.35 3.16 -0.09 0.00 0.00 0.00
H18 0.83 2.97 -2.61 -0.01 0.00 0.00
H19 -0.56 3.04 -1.57 0.00 0.00 0.00
H20 -0.65 1.12 -3.37 0.01 0.00 0.00
H21 -0.43 -0.96 -2.20 0.00 0.01 0.00
H22 1.59 -0.52 -0.47 -0.04 -0.01 0.01
H23 -2.16 -0.56 -0.09 0.01 0.01 -0.01
H24 -3.28 -2.13 1.46 -0.02 0.00 0.00
H25 0.31 -3.56 2.84 -0.01 0.01 -0.01
H26 1.80 -2.05 1.35 -4.16 0.09 -0.02